Electron affinities of radicals (calculated, gas phase, 298.15 K, ±2 kJ/mol)

| radical | anion | electron affinity (kJ/mol) |
| --- | --- | --- |
| [CH2]C(=O)c1ccnc(C)n1 | [CH2-]C(=O)c1ccnc(C)n1 | 221 |
| CSN1CCC([N+](=O)[O-])[CH]C1=O | CSN1CCC([N+](=O)[O-])[CH-]C1=O | 247 |
| c1ncc2c(n1)[N]C2 | c1ncc2c(n1)[N-]C2 | 254 |